Computed bond dissociation enthalpies (gas phase, 298.15 K, some bonds left out, from a machine-learned potential, ±0.7 kcal/mol)

CC(=O)c1cc(C(O)C(F)(F)F)c(NO)cn1

| bond | radicals formed | bond dissociation enthalpy (kcal/mol) |
| --- | --- | --- |
| N-O | CC(=O)c1cc(C(O)C(F)(F)F)c([NH])cn1 + hydroxyl radical, [OH] | 48.3 |
| O-H | CC(=O)c1cc(C(O)C(F)(F)F)c(N[O])cn1 + hydrogen atom, [H] | 72.9 |
| N-H | CC(=O)c1cc(C(O)C(F)(F)F)c([N]O)cn1 + hydrogen atom, [H] | 75.8 |
| C-C | CC(=O)c1cc([CH]O)c(NO)cn1 + F[C](F)F | 81.7 |
| C-O | CC(=O)c1cc([CH]C(F)(F)F)c(NO)cn1 + hydroxyl radical, [OH] | 85.7 |
| C-N | CC(=O)c1cc(C(O)C(F)(F)F)[c]cn1 + [NH]O | 86.4 |
| C-H | CC(=O)c1cc([C](O)C(F)(F)F)c(NO)cn1 + hydrogen atom, [H] | 87.5 |
| C-C | methyl radical, [CH3] + O=[C]c1cc(C(O)C(F)(F)F)c(NO)cn1 | 88.6 |
| C-H | [CH2]C(=O)c1cc(C(O)C(F)(F)F)c(NO)cn1 + hydrogen atom, [H] | 95.7 |
| C-C | acetyl radical, C[C]=O + ONc1cn[c]cc1C(O)C(F)(F)F | 96.0 |
| C-C | CC(=O)c1c[c]c(NO)cn1 + O[CH]C(F)(F)F | 98.9 |
| C-H | CC(=O)c1cc(C(O)C(F)(F)F)c(NO)[c]n1 + hydrogen atom, [H] | 108.0 |
| O-H | CC(=O)c1cc(C([O])C(F)(F)F)c(NO)cn1 + hydrogen atom, [H] | 109.0 |
| C-H | CC(=O)c1[c]c(C(O)C(F)(F)F)c(NO)cn1 + hydrogen atom, [H] | 114.8 |
| C-F | CC(=O)c1cc(C(O)[C](F)F)c(NO)cn1 + fluorine atom, [F] | 127.3 |

CC(=O)c1cc(C(O)c2cc3c(o2)CCOC3)ccc1C(F)F

| bond | radicals formed | bond dissociation enthalpy (kcal/mol) |
| --- | --- | --- |
| C-O | CC(=O)c1cc([CH]c2cc3c(o2)CCOC3)ccc1C(F)F + hydroxyl radical, [OH] | 73.2 |
| C-H | CC(=O)c1cc([C](O)c2cc3c(o2)CCOC3)ccc1C(F)F + hydrogen atom, [H] | 74.2 |
| C-C | methyl radical, [CH3] + O=[C]c1cc(C(O)c2cc3c(o2)CCOC3)ccc1C(F)F | 84.9 |
| C-H | CC(=O)c1cc(C(O)c2cc3c(o2)[CH]COC3)ccc1C(F)F + hydrogen atom, [H] | 85.8 |
| C-C | CC(=O)c1c[c]ccc1C(F)F + O[CH]c1cc2c(o1)CCOC2 | 85.8 |
| C-H | CC(=O)c1cc(C(O)c2cc3c(o2)CCO[CH]3)ccc1C(F)F + hydrogen atom, [H] | 85.9 |
| C-C | CC(=O)c1cc([CH]O)ccc1C(F)F + [c]1cc2c(o1)CCOC2 | 95.8 |
| C-C | acetyl radical, C[C]=O + OC(c1c[c]c(C(F)F)cc1)c1cc2c(o1)CCOC2 | 96.0 |
| C-H | CC(=O)c1cc(C(O)c2cc3c(o2)CCOC3)ccc1[C](F)F + hydrogen atom, [H] | 96.7 |
| C-H | [CH2]C(=O)c1cc(C(O)c2cc3c(o2)CCOC3)ccc1C(F)F + hydrogen atom, [H] | 96.9 |
| C-H | CC(=O)c1cc(C(O)c2cc3c(o2)C[CH]OC3)ccc1C(F)F + hydrogen atom, [H] | 97.0 |
| C-C | CC(=O)c1[c]ccc(C(O)c2cc3c(o2)CCOC3)c1 + F[CH]F | 102.9 |
| C-F | CC(=O)c1cc(C(O)c2cc3c(o2)CCOC3)ccc1[CH]F + fluorine atom, [F] | 105.9 |
| O-H | CC(=O)c1cc(C([O])c2cc3c(o2)CCOC3)ccc1C(F)F + hydrogen atom, [H] | 107.1 |
| C-H | CC(=O)c1[c]c(C(O)c2cc3c(o2)CCOC3)ccc1C(F)F + hydrogen atom, [H] | 112.4 |
| C-H | CC(=O)c1cc(C(O)c2cc3c(o2)CCOC3)[c]cc1C(F)F + hydrogen atom, [H] | 113.2 |
| C-H | CC(=O)c1cc(C(O)c2cc3c(o2)CCOC3)c[c]c1C(F)F + hydrogen atom, [H] | 113.9 |
| C-H | CC(=O)c1cc(C(O)c2[c]c3c(o2)CCOC3)ccc1C(F)F + hydrogen atom, [H] | 120.2 |

CC(=O)c1cc(C([N+](=O)[O-])C(F)(F)F)c(C(F)(F)S)cc1Cl

| bond | radicals formed | bond dissociation enthalpy (kcal/mol) |
| --- | --- | --- |
| C-S | CC(=O)c1cc(C([N+](=O)[O-])C(F)(F)F)c([C](F)F)cc1Cl + sulfanyl radical, [SH] | 67.9 |
| C-C | CC(=O)c1cc([CH][N+](=O)[O-])c(C(F)(F)S)cc1Cl + F[C](F)F | 80.7 |
| C-C | methyl radical, [CH3] + O=[C]c1cc(C([N+](=O)[O-])C(F)(F)F)c(C(F)(F)S)cc1Cl | 84.4 |
| S-H | CC(=O)c1cc(C([N+](=O)[O-])C(F)(F)F)c(C(F)(F)[S])cc1Cl + hydrogen atom, [H] | 89.4 |
| C-Cl | CC(=O)c1[c]cc(C(F)(F)S)c(C([N+](=O)[O-])C(F)(F)F)c1 + chlorine atom, [Cl] | 92.1 |
| C-H | [CH2]C(=O)c1cc(C([N+](=O)[O-])C(F)(F)F)c(C(F)(F)S)cc1Cl + hydrogen atom, [H] | 95.2 |
| C-C | acetyl radical, C[C]=O + O=[N+]([O-])C(c1c[c]c(Cl)cc1C(F)(F)S)C(F)(F)F | 95.4 |
| C-H | CC(=O)c1cc([C]([N+](=O)[O-])C(F)(F)F)c(C(F)(F)S)cc1Cl + hydrogen atom, [H] | 97.2 |
| C-C | CC(=O)c1cc(C([N+](=O)[O-])C(F)(F)F)[c]cc1Cl + F[C](F)S | 101.0 |
| C-C | CC(=O)c1c[c]c(C(F)(F)S)cc1Cl + O=[N+]([O-])[CH]C(F)(F)F | 102.5 |
| C-F | CC(=O)c1cc(C([N+](=O)[O-])C(F)(F)F)c([C](F)S)cc1Cl + fluorine atom, [F] | 105.9 |
| C-H | CC(=O)c1[c]c(C([N+](=O)[O-])C(F)(F)F)c(C(F)(F)S)cc1Cl + hydrogen atom, [H] | 114.8 |
| C-H | CC(=O)c1cc(C([N+](=O)[O-])C(F)(F)F)c(C(F)(F)S)[c]c1Cl + hydrogen atom, [H] | 115.9 |
| C-F | CC(=O)c1cc(C([C](F)F)[N+](=O)[O-])c(C(F)(F)S)cc1Cl + fluorine atom, [F] | 124.2 |

CC(=O)c1cc(C=O)cc(N(N)C=NO)n1

| bond | radicals formed | bond dissociation enthalpy (kcal/mol) |
| --- | --- | --- |
| N-N | CC(=O)c1cc(C=O)cc([N]C=NO)n1 + amino radical, [NH2] | 54.6 |
| N-O | CC(=O)c1cc(C=O)cc(N(N)C=[N])n1 + hydroxyl radical, [OH] | 63.1 |
| C-N | CC(=O)c1cc(C=O)cc([N]N)n1 + [CH]=NO | 71.9 |
| C-N | CC(=O)c1cc(C=O)c[c]n1 + N[N]C=NO | 79.9 |
| N-H | CC(=O)c1cc(C=O)cc(N([NH])C=NO)n1 + hydrogen atom, [H] | 83.3 |
| O-H | CC(=O)c1cc(C=O)cc(N(N)C=N[O])n1 + hydrogen atom, [H] | 88.2 |
| C-C | methyl radical, [CH3] + NN(C=NO)c1cc(C=O)cc([C]=O)n1 | 88.6 |
| C-H | CC(=O)c1cc([C]=O)cc(N(N)C=NO)n1 + hydrogen atom, [H] | 91.8 |
| C-C | acetyl radical, C[C]=O + NN(C=NO)c1cc(C=O)c[c]n1 | 94.1 |
| C-H | [CH2]C(=O)c1cc(C=O)cc(N(N)C=NO)n1 + hydrogen atom, [H] | 96.1 |
| C-C | CC(=O)c1c[c]cc(N(N)C=NO)n1 + formyl radical, [CH]=O | 96.5 |
| C-H | CC(=O)c1cc(C=O)cc(N(N)[C]=NO)n1 + hydrogen atom, [H] | 108.1 |
| C-H | CC(=O)c1cc(C=O)[c]c(N(N)C=NO)n1 + hydrogen atom, [H] | 115.4 |
| C-H | CC(=O)c1[c]c(C=O)cc(N(N)C=NO)n1 + hydrogen atom, [H] | 117.0 |

CC(=O)c1cc(NS(=O)(=O)C2CCNC2)cc2ccncc12

| bond | radicals formed | bond dissociation enthalpy (kcal/mol) |
| --- | --- | --- |
| N-S | CC(=O)c1cc([NH])cc2ccncc12 + O=[S](=O)C1CCNC1 | 63.1 |
| C-S | CC(=O)c1cc(N[S](=O)=O)cc2ccncc12 + [CH]1CCNC1 | 75.7 |
| C-C | methyl radical, [CH3] + O=[C]c1cc(NS(=O)(=O)C2CCNC2)cc2ccncc12 | 84.2 |
| C-H | CC(=O)c1cc(NS(=O)(=O)C2[CH]NCC2)cc2ccncc12 + hydrogen atom, [H] | 91.1 |
| N-H | CC(=O)c1cc([N]S(=O)(=O)C2CCNC2)cc2ccncc12 + hydrogen atom, [H] | 91.5 |
| C-H | CC(=O)c1cc(NS(=O)(=O)C2C[CH]NC2)cc2ccncc12 + hydrogen atom, [H] | 91.7 |
| N-H | CC(=O)c1cc(NS(=O)(=O)C2CC[N]C2)cc2ccncc12 + hydrogen atom, [H] | 94.4 |
| C-C | acetyl radical, C[C]=O + O=S(=O)(Nc1c[c]c2cnccc2c1)C1CCNC1 | 95.3 |
| C-H | [CH2]C(=O)c1cc(NS(=O)(=O)C2CCNC2)cc2ccncc12 + hydrogen atom, [H] | 95.5 |
| C-H | CC(=O)c1cc(NS(=O)(=O)C2[CH]CNC2)cc2ccncc12 + hydrogen atom, [H] | 96.3 |
| C-H | CC(=O)c1cc(NS(=O)(=O)[C]2CCNC2)cc2ccncc12 + hydrogen atom, [H] | 97.6 |
| C-N | CC(=O)c1c[c]cc2ccncc12 + [NH]S(=O)(=O)C1CCNC1 | 105.3 |
| C-H | CC(=O)c1cc(NS(=O)(=O)C2CCNC2)cc2ccn[c]c12 + hydrogen atom, [H] | 106.3 |
| C-H | CC(=O)c1cc(NS(=O)(=O)C2CCNC2)cc2c[c]ncc12 + hydrogen atom, [H] | 108.3 |
| C-H | CC(=O)c1[c]c(NS(=O)(=O)C2CCNC2)cc2ccncc12 + hydrogen atom, [H] | 112.1 |
| C-H | CC(=O)c1cc(NS(=O)(=O)C2CCNC2)cc2[c]cncc12 + hydrogen atom, [H] | 113.1 |
| C-H | CC(=O)c1cc(NS(=O)(=O)C2CCNC2)[c]c2ccncc12 + hydrogen atom, [H] | 114.5 |

CC(=O)c1cc(O)c2ccncc2c1C(N)=O

| bond | radicals formed | bond dissociation enthalpy (kcal/mol) |
| --- | --- | --- |
| O-H | CC(=O)c1cc([O])c2ccncc2c1C(N)=O + hydrogen atom, [H] | 83.6 |
| C-C | methyl radical, [CH3] + NC(=O)c1c([C]=O)cc(O)c2ccncc12 | 83.9 |
| C-C | acetyl radical, C[C]=O + NC(=O)c1[c]cc(O)c2ccncc12 | 93.4 |
| C-H | [CH2]C(=O)c1cc(O)c2ccncc2c1C(N)=O + hydrogen atom, [H] | 94.8 |
| C-C | CC(=O)c1[c]c2cnccc2c(O)c1 + N[C]=O | 94.9 |
| C-N | CC(=O)c1cc(O)c2ccncc2c1[C]=O + amino radical, [NH2] | 97.5 |
| C-H | CC(=O)c1cc(O)c2ccn[c]c2c1C(N)=O + hydrogen atom, [H] | 104.3 |
| C-H | CC(=O)c1cc(O)c2c[c]ncc2c1C(N)=O + hydrogen atom, [H] | 109.0 |
| N-H | CC(=O)c1cc(O)c2ccncc2c1C([NH])=O + hydrogen atom, [H] | 112.2 |
| C-O | CC(=O)c1c[c]c2ccncc2c1C(N)=O + hydroxyl radical, [OH] | 113.0 |
| C-H | CC(=O)c1cc(O)c2[c]cncc2c1C(N)=O + hydrogen atom, [H] | 113.1 |
| C-H | CC(=O)c1[c]c(O)c2ccncc2c1C(N)=O + hydrogen atom, [H] | 114.0 |

CC(=O)c1cc(OC(N)=O)ccc1B(O)OC(F)F

| bond | radicals formed | bond dissociation enthalpy (kcal/mol) |
| --- | --- | --- |
| C-O | CC(=O)c1cc([O])ccc1B(O)OC(F)F + N[C]=O | 77.4 |
| C-C | methyl radical, [CH3] + NC(=O)Oc1ccc(B(O)OC(F)F)c([C]=O)c1 | 88.9 |
| C-H | [CH2]C(=O)c1cc(OC(N)=O)ccc1B(O)OC(F)F + hydrogen atom, [H] | 96.6 |
| C-C | acetyl radical, C[C]=O + NC(=O)Oc1c[c]c(B(O)OC(F)F)cc1 | 98.1 |
| C-O | CC(=O)c1c[c]ccc1B(O)OC(F)F + NC([O])=O | 101.0 |
| C-H | CC(=O)c1cc(OC(N)=O)ccc1B(O)O[C](F)F + hydrogen atom, [H] | 103.1 |
| C-N | CC(=O)c1cc(O[C]=O)ccc1B(O)OC(F)F + amino radical, [NH2] | 106.0 |
| C-O | CC(=O)c1cc(OC(N)=O)ccc1B([O])O + F[CH]F | 106.9 |
| C-H | CC(=O)c1cc(OC(N)=O)c[c]c1B(O)OC(F)F + hydrogen atom, [H] | 112.4 |
| C-H | CC(=O)c1[c]c(OC(N)=O)ccc1B(O)OC(F)F + hydrogen atom, [H] | 112.9 |
| N-H | CC(=O)c1cc(OC([NH])=O)ccc1B(O)OC(F)F + hydrogen atom, [H] | 113.9 |
| C-H | CC(=O)c1cc(OC(N)=O)[c]cc1B(O)OC(F)F + hydrogen atom, [H] | 114.6 |
| O-H | CC(=O)c1cc(OC(N)=O)ccc1B([O])OC(F)F + hydrogen atom, [H] | 115.1 |
| C-B | CC(=O)c1[c]ccc(OC(N)=O)c1 + O[B]OC(F)F | 119.8 |
| C-F | CC(=O)c1cc(OC(N)=O)ccc1B(O)O[CH]F + fluorine atom, [F] | 125.1 |

CC(=O)c1cc(Sc2ccnnn2)c(N)c(CC#N)n1

| bond | radicals formed | bond dissociation enthalpy (kcal/mol) |
| --- | --- | --- |
| C-S | CC(=O)c1cc([S])c(N)c(CC#N)n1 + [c]1ccnnn1 | 75.6 |
| C-H | CC(=O)c1cc(Sc2ccnnn2)c(N)c([CH]C#N)n1 + hydrogen atom, [H] | 83.1 |
| C-C | methyl radical, [CH3] + N#CCc1nc([C]=O)cc(Sc2ccnnn2)c1N | 88.3 |
| C-S | CC(=O)c1c[c]c(N)c(CC#N)n1 + [S]c1ccnnn1 | 89.6 |
| C-C | CC(=O)c1cc(Sc2ccnnn2)c(N)[c]n1 + [CH2]C#N | 90.8 |
| N-H | CC(=O)c1cc(Sc2ccnnn2)c([NH])c(CC#N)n1 + hydrogen atom, [H] | 94.1 |
| C-H | [CH2]C(=O)c1cc(Sc2ccnnn2)c(N)c(CC#N)n1 + hydrogen atom, [H] | 95.8 |
| C-C | acetyl radical, C[C]=O + N#CCc1n[c]cc(Sc2ccnnn2)c1N | 96.2 |
| C-C | [CH2]c1nc(C(C)=O)cc(Sc2ccnnn2)c1N + [C]#N | 107.5 |
| C-H | CC(=O)c1cc(Sc2c[c]nnn2)c(N)c(CC#N)n1 + hydrogen atom, [H] | 108.0 |
| C-N | CC(=O)c1cc(Sc2ccnnn2)[c]c(CC#N)n1 + amino radical, [NH2] | 109.7 |
| C-H | CC(=O)c1cc(Sc2[c]cnnn2)c(N)c(CC#N)n1 + hydrogen atom, [H] | 111.4 |
| C-H | CC(=O)c1[c]c(Sc2ccnnn2)c(N)c(CC#N)n1 + hydrogen atom, [H] | 115.7 |